Bond lengths and angles, calculated (isolated molecules, atoms numbered as in the SMILES, hydrogens last):

**FC(F)(F)O/C=C\[C@@H]1C[C@@H]1c1cccs1**

{"bond": "F1-C2", "length_angstrom": 1.334}
{"bond": "C2-F3", "length_angstrom": 1.336}
{"bond": "C2-F4", "length_angstrom": 1.319}
{"bond": "C2-O5", "length_angstrom": 1.343}
{"bond": "O5-C6", "length_angstrom": 1.393}
{"bond": "C6=C7", "length_angstrom": 1.327}
{"bond": "C7-C8", "length_angstrom": 1.469}
{"bond": "C8-C9", "length_angstrom": 1.510}
{"bond": "C9-C10", "length_angstrom": 1.497}
{"bond": "C10-C11", "length_angstrom": 1.477}
{"bond": "C11:C12", "length_angstrom": 1.368}
{"bond": "C12:C13", "length_angstrom": 1.423}
{"bond": "C13:C14", "length_angstrom": 1.365}
{"bond": "C14:S15", "length_angstrom": 1.713}
{"bond": "C10-C8", "length_angstrom": 1.523}
{"bond": "S15:C11", "length_angstrom": 1.723}
{"bond": "C6-H16", "length_angstrom": 1.078}
{"bond": "C7-H17", "length_angstrom": 1.082}
{"bond": "C8-H18", "length_angstrom": 1.079}
{"bond": "C9-H19", "length_angstrom": 1.079}
{"bond": "C9-H20", "length_angstrom": 1.080}
{"bond": "C10-H21", "length_angstrom": 1.082}
{"bond": "C12-H22", "length_angstrom": 1.080}
{"bond": "C13-H23", "length_angstrom": 1.079}
{"bond": "C14-H24", "length_angstrom": 1.077}

{"angle": "F1-C2-F3", "value_degrees": 106.8}
{"angle": "F1-C2-F4", "value_degrees": 108.7}
{"angle": "F1-C2-O5", "value_degrees": 112.4}
{"angle": "F3-C2-F4", "value_degrees": 108.5}
{"angle": "F3-C2-O5", "value_degrees": 112.3}
{"angle": "F4-C2-O5", "value_degrees": 108.1}
{"angle": "C2-O5-C6", "value_degrees": 115.6}
{"angle": "O5-C6-C7", "value_degrees": 119.8}
{"angle": "C6-C7-C8", "value_degrees": 124.9}
{"angle": "C7-C8-C9", "value_degrees": 119.2}
{"angle": "C7-C8-C10", "value_degrees": 119.4}
{"angle": "C9-C8-C10", "value_degrees": 59.2}
{"angle": "C8-C9-C10", "value_degrees": 60.8}
{"angle": "C9-C10-C11", "value_degrees": 119.7}

**C/N=C(\CC(=O)O)Cc1ccc([N+](=O)[O-])cc1**

{"bond": "C1-N2", "length_angstrom": 1.458}
{"bond": "N2=C3", "length_angstrom": 1.270}
{"bond": "C3-C4", "length_angstrom": 1.523}
{"bond": "C4-C5", "length_angstrom": 1.505}
{"bond": "C5=O6", "length_angstrom": 1.203}
{"bond": "C5-O7", "length_angstrom": 1.347}
{"bond": "C3-C8", "length_angstrom": 1.510}
{"bond": "C8-C9", "length_angstrom": 1.507}
{"bond": "C9:C10", "length_angstrom": 1.394}
{"bond": "C10:C11", "length_angstrom": 1.390}
{"bond": "C11:C12", "length_angstrom": 1.385}
{"bond": "C12-N13", "length_angstrom": 1.468}
{"bond": "N13=O14", "length_angstrom": 1.222}
{"bond": "N13-O15", "length_angstrom": 1.222}
{"bond": "C12:C16", "length_angstrom": 1.387}
{"bond": "C16:C17", "length_angstrom": 1.387}
{"bond": "C17:C9", "length_angstrom": 1.397}
{"bond": "C1-H18", "length_angstrom": 1.092}
{"bond": "C1-H19", "length_angstrom": 1.091}
{"bond": "C1-H20", "length_angstrom": 1.085}
{"bond": "C4-H21", "length_angstrom": 1.085}
{"bond": "C4-H22", "length_angstrom": 1.089}
{"bond": "O7-H23", "length_angstrom": 0.966}
{"bond": "C8-H24", "length_angstrom": 1.088}
{"bond": "C8-H25", "length_angstrom": 1.091}
{"bond": "C10-H26", "length_angstrom": 1.082}
{"bond": "C11-H27", "length_angstrom": 1.079}
{"bond": "C16-H28", "length_angstrom": 1.078}
{"bond": "C17-H29", "length_angstrom": 1.082}

{"angle": "C1-N2-C3", "value_degrees": 119.5}
{"angle": "N2-C3-C4", "value_degrees": 125.7}
{"angle": "N2-C3-C8", "value_degrees": 118.7}
{"angle": "C4-C3-C8", "value_degrees": 115.6}
{"angle": "C3-C4-C5", "value_degrees": 109.4}
{"angle": "C4-C5-O6", "value_degrees": 125.2}
{"angle": "C4-C5-O7", "value_degrees": 111.9}
{"angle": "O6-C5-O7", "value_degrees": 122.9}
{"angle": "C3-C8-C9", "value_degrees": 111.7}
{"angle": "C8-C9-C10", "value_degrees": 121.0}
{"angle": "C8-C9-C17", "value_degrees": 119.8}
{"angle": "C10-C9-C17", "value_degrees": 119.2}
{"angle": "C9-C10-C11", "value_degrees": 120.8}
{"angle": "C10-C11-C12", "value_degrees": 118.4}

**O=C(O[C@@H]1CCC[C@@H]1Cn1ccnn1)[C@@H]1C[C@@H]2CCS[C@@H]2C1**

{"bond": "O1=C2", "length_angstrom": 1.205}
{"bond": "C2-O3", "length_angstrom": 1.343}
{"bond": "O3-C4", "length_angstrom": 1.444}
{"bond": "C4-C5", "length_angstrom": 1.518}
{"bond": "C5-C6", "length_angstrom": 1.542}
{"bond": "C6-C7", "length_angstrom": 1.547}
{"bond": "C7-C8", "length_angstrom": 1.536}
{"bond": "C8-C9", "length_angstrom": 1.520}
{"bond": "C9-N10", "length_angstrom": 1.450}
{"bond": "N10:C11", "length_angstrom": 1.349}
{"bond": "C11:C12", "length_angstrom": 1.372}
{"bond": "C12:N13", "length_angstrom": 1.359}
{"bond": "N13:N14", "length_angstrom": 1.306}
{"bond": "C2-C15", "length_angstrom": 1.508}
{"bond": "C15-C16", "length_angstrom": 1.542}
{"bond": "C16-C17", "length_angstrom": 1.529}
{"bond": "C17-C18", "length_angstrom": 1.521}
{"bond": "C18-C19", "length_angstrom": 1.527}
{"bond": "C19-S20", "length_angstrom": 1.822}
{"bond": "S20-C21", "length_angstrom": 1.835}
{"bond": "C21-C22", "length_angstrom": 1.536}
{"bond": "C8-C4", "length_angstrom": 1.523}
{"bond": "N14:N10", "length_angstrom": 1.340}
{"bond": "C22-C15", "length_angstrom": 1.549}
{"bond": "C21-C17", "length_angstrom": 1.532}
{"bond": "C4-H23", "length_angstrom": 1.088}
{"bond": "C5-H24", "length_angstrom": 1.091}
{"bond": "C5-H25", "length_angstrom": 1.087}
{"bond": "C6-H26", "length_angstrom": 1.088}
{"bond": "C6-H27", "length_angstrom": 1.088}
{"bond": "C7-H28", "length_angstrom": 1.088}
{"bond": "C7-H29", "length_angstrom": 1.091}
{"bond": "C8-H30", "length_angstrom": 1.092}
{"bond": "C9-H31", "length_angstrom": 1.089}
{"bond": "C9-H32", "length_angstrom": 1.089}
{"bond": "C11-H33", "length_angstrom": 1.075}
{"bond": "C12-H34", "length_angstrom": 1.074}
{"bond": "C15-H35", "length_angstrom": 1.088}
{"bond": "C16-H36", "length_angstrom": 1.092}
{"bond": "C16-H37", "length_angstrom": 1.089}
{"bond": "C17-H38", "length_angstrom": 1.093}
{"bond": "C18-H39", "length_angstrom": 1.091}
{"bond": "C18-H40", "length_angstrom": 1.091}
{"bond": "C19-H41", "length_angstrom": 1.087}
{"bond": "C19-H42", "length_angstrom": 1.090}
{"bond": "C21-H43", "length_angstrom": 1.088}
{"bond": "C22-H44", "length_angstrom": 1.090}
{"bond": "C22-H45", "length_angstrom": 1.087}

{"angle": "O1-C2-O3", "value_degrees": 124.0}
{"angle": "O1-C2-C15", "value_degrees": 125.2}
{"angle": "O3-C2-C15", "value_degrees": 110.7}
{"angle": "C2-O3-C4", "value_degrees": 117.4}
{"angle": "O3-C4-C5", "value_degrees": 110.1}
{"angle": "O3-C4-C8", "value_degrees": 105.2}
{"angle": "C5-C4-C8", "value_degrees": 103.3}
{"angle": "C4-C5-C6", "value_degrees": 104.5}
{"angle": "C5-C6-C7", "value_degrees": 105.9}
{"angle": "C6-C7-C8", "value_degrees": 105.5}
{"angle": "C7-C8-C9", "value_degrees": 114.2}
{"angle": "C7-C8-C4", "value_degrees": 103.3}
{"angle": "C9-C8-C4", "value_degrees": 113.4}
{"angle": "C8-C9-N10", "value_degrees": 111.5}

**O=C(O[C@@H]1CCC[C@@H]1Cn1ccnn1)[C@@H]1C[C@@H]2CCS[C@H]2C1**

{"bond": "O1=C2", "length_angstrom": 1.205}
{"bond": "C2-O3", "length_angstrom": 1.351}
{"bond": "O3-C4", "length_angstrom": 1.440}
{"bond": "C4-C5", "length_angstrom": 1.520}
{"bond": "C5-C6", "length_angstrom": 1.538}
{"bond": "C6-C7", "length_angstrom": 1.547}
{"bond": "C7-C8", "length_angstrom": 1.539}
{"bond": "C8-C9", "length_angstrom": 1.518}
{"bond": "C9-N10", "length_angstrom": 1.452}
{"bond": "N10:C11", "length_angstrom": 1.349}
{"bond": "C11:C12", "length_angstrom": 1.372}
{"bond": "C12:N13", "length_angstrom": 1.358}
{"bond": "N13:N14", "length_angstrom": 1.305}
{"bond": "C2-C15", "length_angstrom": 1.505}
{"bond": "C15-C16", "length_angstrom": 1.573}
{"bond": "C16-C17", "length_angstrom": 1.522}
{"bond": "C17-C18", "length_angstrom": 1.514}
{"bond": "C18-C19", "length_angstrom": 1.540}
{"bond": "C19-S20", "length_angstrom": 1.849}
{"bond": "S20-C21", "length_angstrom": 1.805}
{"bond": "C21-C22", "length_angstrom": 1.516}
{"bond": "C8-C4", "length_angstrom": 1.525}
{"bond": "N14:N10", "length_angstrom": 1.341}
{"bond": "C22-C15", "length_angstrom": 1.554}
{"bond": "C21-C17", "length_angstrom": 1.517}
{"bond": "C4-H23", "length_angstrom": 1.088}
{"bond": "C5-H24", "length_angstrom": 1.087}
{"bond": "C5-H25", "length_angstrom": 1.092}
{"bond": "C6-H26", "length_angstrom": 1.088}
{"bond": "C6-H27", "length_angstrom": 1.088}
{"bond": "C7-H28", "length_angstrom": 1.091}
{"bond": "C7-H29", "length_angstrom": 1.089}
{"bond": "C8-H30", "length_angstrom": 1.094}
{"bond": "C9-H31", "length_angstrom": 1.087}
{"bond": "C9-H32", "length_angstrom": 1.090}
{"bond": "C11-H33", "length_angstrom": 1.074}
{"bond": "C12-H34", "length_angstrom": 1.074}
{"bond": "C15-H35", "length_angstrom": 1.088}
{"bond": "C16-H36", "length_angstrom": 1.091}
{"bond": "C16-H37", "length_angstrom": 1.087}
{"bond": "C17-H38", "length_angstrom": 1.097}
{"bond": "C18-H39", "length_angstrom": 1.091}
{"bond": "C18-H40", "length_angstrom": 1.090}
{"bond": "C19-H41", "length_angstrom": 1.087}
{"bond": "C19-H42", "length_angstrom": 1.088}
{"bond": "C21-H43", "length_angstrom": 1.092}
{"bond": "C22-H44", "length_angstrom": 1.087}
{"bond": "C22-H45", "length_angstrom": 1.091}

{"angle": "O1-C2-O3", "value_degrees": 123.0}
{"angle": "O1-C2-C15", "value_degrees": 124.2}
{"angle": "O3-C2-C15", "value_degrees": 112.7}
{"angle": "C2-O3-C4", "value_degrees": 115.5}
{"angle": "O3-C4-C5", "value_degrees": 110.9}
{"angle": "O3-C4-C8", "value_degrees": 106.5}
{"angle": "C5-C4-C8", "value_degrees": 102.8}
{"angle": "C4-C5-C6", "value_degrees": 104.4}
{"angle": "C5-C6-C7", "value_degrees": 105.7}
{"angle": "C6-C7-C8", "value_degrees": 105.7}
{"angle": "C7-C8-C9", "value_degrees": 112.4}
{"angle": "C7-C8-C4", "value_degrees": 104.3}
{"angle": "C9-C8-C4", "value_degrees": 115.3}
{"angle": "C8-C9-N10", "value_degrees": 112.6}